Geometry (calculated, isolated molecules, Å, at the energy minimum)

**CC(C)[C@@H]1COCO1, C6H12O2**

20
CC(C)[C@@H]1COCO1 C6H12O2
H 0.0673 -1.6696 1.7420
H 1.3260 -1.6484 0.4825
H -1.2151 0.0025 0.6585
C 1.1456 1.2900 1.1879
C 0.5965 0.8215 -0.1549
H -0.9242 2.3471 -0.3021
H -2.2987 -2.0329 -0.4242
O -0.8405 -0.8101 -1.1977
C -0.3594 -0.3323 0.0549
H -0.4801 1.6290 -1.8523
H 1.6892 0.4998 1.7059
O -0.3840 -2.6728 -0.0129
H 0.6048 2.7830 -1.0648
H 0.3341 1.6245 1.8372
C -0.0907 1.9617 -0.8930
H 1.4200 0.4438 -0.7679
C 0.2522 -1.5952 0.6706
H 1.8262 2.1290 1.0494
H -1.3570 -2.6783 -1.8161
C -1.3124 -2.0921 -0.9029

Rotational constants (GHz): 3.998, 1.462, 1.139

**O=C(CO)OCc1ccccc1, C9H10O3**

22
O=C(CO)OCc1ccccc1 C9H10O3
H 1.6087 1.4741 -3.7139
H -0.2368 2.7442 -0.0654
C 0.4187 0.6105 1.4492
O -0.9116 0.0451 1.5666
H 2.3960 -0.5853 -2.5939
H 0.3583 1.5433 2.0020
H -2.9352 -1.3226 0.6249
C -2.4215 -1.7607 1.4849
H 1.8426 -0.9887 -0.2137
H 1.1268 -0.0612 1.9269
O -0.0538 -2.0292 1.3385
C 0.7720 0.8525 0.0132
C 1.3757 1.3011 -2.6728
H 0.2920 3.1416 -2.4465
C 1.8177 0.1429 -2.0434
H -1.5645 -3.4595 1.3410
C 1.5150 -0.0827 -0.7049
O -2.4751 -3.1590 1.4474
H -2.9026 -1.3801 2.3874
C 0.3365 2.0145 -0.6227
C 0.6339 2.2386 -1.9611
C -0.9928 -1.2795 1.4562

Rotational constants (GHz): 2.027, 0.485, 0.457

**OB(O)C[P@@H]Br, CH5BBrO2P**

11
OB(O)C[P@@H]Br CH5BBrO2P
H 1.3367 0.3236 1.3499
Br 0.3106 1.2565 -2.5433
P 0.8270 1.8070 -0.4242
H -0.5073 2.0894 -0.0486
B -0.3697 -0.7176 0.4198
H -1.6383 -1.5620 1.6063
C 0.9543 0.1381 0.3425
O -0.8226 -1.0580 1.6574
H 1.7482 -0.3762 -0.2035
O -1.0856 -1.1254 -0.6628
H -0.7531 -0.7754 -1.4935

Rotational constants (GHz): 3.401, 0.987, 0.802

**C=CO[C@@H](/C=C\C(=O)O)C(=O)O, C7H8O5**

20
C=CO[C@@H](/C=C\C(=O)O)C(=O)O C7H8O5
O 1.3001 -2.5143 -0.5810
O 1.6623 0.7916 0.5433
H 0.1088 -0.5397 0.8988
H -0.5688 2.8531 1.9668
C 1.0456 1.8386 1.1743
C 0.8267 -0.2808 0.1221
C -1.1095 -0.2255 -1.5179
C -0.2492 1.9620 1.4509
H 3.0721 -0.4905 0.7094
C -2.0937 -0.8897 -0.6375
H -0.9923 1.2212 1.2003
C 1.7176 -1.5123 -0.0789
H -3.7587 -1.7238 -0.7107
O 2.9694 -1.3923 0.3725
H -1.4604 0.0227 -2.5086
O -3.1642 -1.2977 -1.3414
H 1.7749 2.5906 1.4341
O -2.0070 -1.0421 0.5571
C 0.1446 0.0644 -1.1669
H 0.7818 0.5643 -1.8868

Rotational constants (GHz): 1.213, 0.716, 0.517

**NCCNCC(=O)O, C4H10N2O2**

18
NCCNCC(=O)O C4H10N2O2
H 0.3391 -1.0330 1.1008
H 0.7141 1.8371 1.1119
C 1.1026 1.4299 0.1750
C 2.5070 0.9002 0.4433
H -1.8219 -2.0449 0.5948
H -0.8569 -1.9406 -0.8780
H 1.2148 2.2570 -0.5261
O 2.8015 -0.2003 -0.2591
H -3.0658 -0.1721 -0.1768
H -2.9007 -1.0935 -1.5020
N 0.2656 0.4012 -0.4171
N -2.3880 -0.5383 -0.8324
O 3.2844 1.4311 1.1861
C -0.4055 -0.4392 0.5671
H -0.9347 0.1674 1.3157
C -1.3918 -1.3516 -0.1335
H 1.9793 -0.4063 -0.7479
H -0.4430 0.7960 -1.0216

Rotational constants (GHz): 5.667, 0.885, 0.845

**COC1=C[C@@H](S)C1, C5H8OS**

15
COC1=C[C@@H](S)C1 C5H8OS
H 2.7150 0.2910 0.0473
H -1.2601 1.3873 -1.4820
H 2.0201 0.0027 1.6602
C 0.1353 0.4628 -0.0482
S -2.5562 -1.7887 -0.1575
C 2.2098 0.7560 0.8946
C -1.2421 -0.7972 -0.9094
C -1.2295 0.7391 -0.6070
H -1.9809 1.0510 0.1149
H 2.8205 1.5542 1.3010
C 0.1346 -0.8613 -0.2895
H -2.2828 -1.4374 1.1054
O 0.9867 1.3481 0.4739
H 0.8201 -1.6783 -0.1307
H -1.2905 -1.0293 -1.9729

Rotational constants (GHz): 6.479, 1.079, 1.005